# Reaction enthalpies from bond strengths, calculated (gas phase, 298.15 K, bond dissociation enthalpies in kcal/mol, machine-learned potential, ±0.5 kcal/mol)

N#CC(O)CCF + methane, C -> CCCF + N#CCO
Broken: C-C in N#CC(O)CCF 79.6, C-H in methane, C 104.7
Formed: C-C in CCCF 90.7, C-H in N#CCO 86.7
ΔH = 184.3 - 177.4 = 6.9 kcal/mol